# Effects of one substituent (computed, gas phase, 298.15 K, ±0.5 kcal/mol)

## Bond dissociation enthalpy

substituent,molecule,product,bond dissociation enthalpy (kcal/mol)
acetamido,CC(=O)Nc1c[nH]c(Br)n1,CC(=O)Nc1[c][nH]c(Br)n1 + [H],119.6
phenyl,Brc1nc(-c2ccccc2)c[nH]1,Brc1nc(-c2ccccc2)[c][nH]1 + [H],120.0
tert-butyl,CC(C)(C)c1c[nH]c(Br)n1,CC(C)(C)c1[c][nH]c(Br)n1 + [H],120.2
methyl,Cc1c[nH]c(Br)n1,Cc1[c][nH]c(Br)n1 + [H],120.4
ethyl,CCc1c[nH]c(Br)n1,CCc1[c][nH]c(Br)n1 + [H],120.4
hydroxymethyl,OCc1c[nH]c(Br)n1,OCc1[c][nH]c(Br)n1 + [H],120.9
ethynyl,C#Cc1c[nH]c(Br)n1,C#Cc1[c][nH]c(Br)n1 + [H],121.2
acetyl,CC(=O)c1c[nH]c(Br)n1,CC(=O)c1[c][nH]c(Br)n1 + [H],121.9
methoxycarbonyl,COC(=O)c1c[nH]c(Br)n1,COC(=O)c1[c][nH]c(Br)n1 + [H],121.9
cyano,N#Cc1c[nH]c(Br)n1,N#Cc1[c][nH]c(Br)n1 + [H],121.9
chloro,Clc1c[nH]c(Br)n1,Clc1[c][nH]c(Br)n1 + [H],122.2
carboxy,O=C(O)c1c[nH]c(Br)n1,O=C(O)c1[c][nH]c(Br)n1 + [H],122.7

substituent,molecule,product,bond dissociation enthalpy (kcal/mol)
cyano,N#CCCCCCC#N,[CH2]C#N + [CH2]CCCC#N,83.1
ethyl,CCCCCCCC#N,[CH2]CCCCC + [CH2]C#N,83.3
bromo,N#CCCCCCBr,[CH2]C#N + [CH2]CCCBr,83.3
chloro,N#CCCCCCCl,[CH2]C#N + [CH2]CCCCl,83.3
ethynyl,C#CCCCCCC#N,C#CCCC[CH2] + [CH2]C#N,83.5
isopropyl,CC(C)CCCCCC#N,[CH2]CCCC(C)C + [CH2]C#N,83.6
vinyl,C=CCCCCCC#N,[CH2]CCCC=C + [CH2]C#N,83.6
amino,N#CCCCCCN,[CH2]C#N + [CH2]CCCN,83.6
formyl,N#CCCCCCC=O,[CH2]C#N + [CH2]CCCC=O,83.6
dimethylamino,CN(C)CCCCCC#N,[CH2]CCCN(C)C + [CH2]C#N,83.8
benzyl,N#CCCCCCCc1ccccc1,[CH2]C#N + [CH2]CCCCc1ccccc1,84.0
hydroxymethyl,N#CCCCCCCO,[CH2]C#N + [CH2]CCCCO,84.3

## Proton affinity

substituent,molecule,product,proton affinity (kcal/mol)
H,CC(=O)CCO,CC(=[OH+])CCO,196.6
trifluoromethyl,O=C(CCO)CC(F)(F)F,OCCC(=[OH+])CC(F)(F)F,198.0
fluoro,O=C(CF)CCO,OCCC(=[OH+])CF,198.8
difluoromethyl,O=C(CCO)CC(F)F,OCCC(=[OH+])CC(F)F,201.6
cyanomethyl,N#CCCC(=O)CCO,N#CCCC(=[OH+])CCO,201.6
bromo,O=C(CBr)CCO,OCCC(=[OH+])CBr,202.2
4-cyanophenyl,N#Cc1ccc(CC(=O)CCO)cc1,N#Cc1ccc(CC(=[OH+])CCO)cc1,203.8
methyl,CCC(=O)CCO,CCC(=[OH+])CCO,206.6
vinyl,C=CCC(=O)CCO,C=CCC(=[OH+])CCO,207.1
2-thienyl,O=C(CCO)Cc1cccs1,OCCC(=[OH+])Cc1cccs1,208.6
dihydroxyboryl,O=C(CCO)CB(O)O,OCCC(=[OH+])CB(O)O,212.0
2-oxopropyl,CC(=O)CCC(=O)CCO,CC(=O)CCC(=[OH+])CCO,216.7